**Conformers (calculated, gas phase, atoms numbered as in the SMILES, hydrogens last, ±0.1 kcal/mol)**

c1coc(CCc2cccs2)c1:

| conformer | shape | energy above the lowest (kcal/mol) |
| --- | --- | --- |
| 1 | O3-C4-C5-C6 61°; C4-C5-C6-C7 59°; C5-C6-C7-C8 -91° | 0.00 |
| 2 | O3-C4-C5-C6 -64°; C4-C5-C6-C7 178°; C5-C6-C7-C8 96° | 0.68 |
| 3 | O3-C4-C5-C6 91°; C4-C5-C6-C7 -59°; C5-C6-C7-C8 97° | 1.11 |

c1csc(CCc2ccncc2)c1:

| conformer | shape | energy above the lowest (kcal/mol) |
| --- | --- | --- |
| 1 | S3-C4-C5-C6 -74°; C4-C5-C6-C7 -61°; C5-C6-C7-C8 -85° | 0.00 |
| 2 | S3-C4-C5-C6 98°; C4-C5-C6-C7 -63°; C5-C6-C7-C8 -82° | 0.56 |
| 3 | S3-C4-C5-C6 -97°; C4-C5-C6-C7 59°; C5-C6-C7-C8 78° | 0.57 |
| 4 | S3-C4-C5-C6 73°; C4-C5-C6-C7 -179°; C5-C6-C7-C8 -86° | 0.90 |

C#C/C(CC(=O)OC)=N\C:

| conformer | shape | energy above the lowest (kcal/mol) |
| --- | --- | --- |
| 1 | C2-C3-C4-C5 -57°; C3-C4-C5-O6 136°; C4-C5-O7-C8 -180° | 0.00 |
| 2 | C2-C3-C4-C5 -68°; C3-C4-C5-O6 -12°; C4-C5-O7-C8 178° | 0.31 |
| 3 | C2-C3-C4-C5 58°; C3-C4-C5-O6 -140°; C4-C5-O7-C8 179° | 0.57 |
| 4 | C2-C3-C4-C5 72°; C3-C4-C5-O6 4°; C4-C5-O7-C8 0° | 7.24 |